Conformers, calculated (gas phase, atoms numbered as in the SMILES, hydrogens last, ±0.1 kcal/mol)

O=C(Oc1cnccn1)[C@@H]1Nc2nn[nH]c2[C@@H]1C(F)(F)F

{"conformer": "1", "shape": "O1-C2-O3-C4 -1°; C2-O3-C4-C5 107°; O1-C2-C10-N11 13°; C16-C17-C18-F19 -64°", "delta_e_kcal_per_mol": 0.00}
{"conformer": "2", "shape": "O1-C2-O3-C4 2°; C2-O3-C4-C5 62°; O1-C2-C10-N11 10°; C16-C17-C18-F19 53°", "delta_e_kcal_per_mol": 0.07}
{"conformer": "3", "shape": "O1-C2-O3-C4 6°; C2-O3-C4-C5 -60°; O1-C2-C10-N11 12°; C16-C17-C18-F19 172°", "delta_e_kcal_per_mol": 0.91}
{"conformer": "4", "shape": "O1-C2-O3-C4 6°; C2-O3-C4-C5 -89°; O1-C2-C10-N11 12°; C16-C17-C18-F19 172°", "delta_e_kcal_per_mol": 0.93}
{"conformer": "5", "shape": "O1-C2-O3-C4 2°; C2-O3-C4-C5 -90°; O1-C2-C10-N11 -151°; C16-C17-C18-F19 -58°", "delta_e_kcal_per_mol": 1.22}

O=C(Oc1cnccn1)[C@@H]1Nc2nn[nH]c2[C@H]1C(F)(F)F

{"conformer": "1", "shape": "O1-C2-O3-C4 9°; C2-O3-C4-C5 -105°; O1-C2-C10-N11 0°; C16-C17-C18-F19 57°", "delta_e_kcal_per_mol": 0.00}
{"conformer": "2", "shape": "O1-C2-O3-C4 -9°; C2-O3-C4-C5 112°; O1-C2-C10-N11 -6°; C16-C17-C18-F19 57°", "delta_e_kcal_per_mol": 0.56}
{"conformer": "3", "shape": "O1-C2-O3-C4 -3°; C2-O3-C4-C5 61°; O1-C2-C10-N11 -10°; C16-C17-C18-F19 -63°", "delta_e_kcal_per_mol": 0.76}
{"conformer": "4", "shape": "O1-C2-O3-C4 -5°; C2-O3-C4-C5 -60°; O1-C2-C10-N11 111°; C16-C17-C18-F19 -64°", "delta_e_kcal_per_mol": 0.97}
{"conformer": "5", "shape": "O1-C2-O3-C4 -3°; C2-O3-C4-C5 68°; O1-C2-C10-N11 140°; C16-C17-C18-F19 -64°", "delta_e_kcal_per_mol": 1.30}

C[Si](C)(C)[C@@H]1CC[C@H]1c1ccc(N)cc1

{"conformer": "1", "shape": "C1-Si2-C5-C6 54°; C7-C8-C9-C10 -129°; C11-C12-N13-H33 156°", "delta_e_kcal_per_mol": 0.00}
{"conformer": "2", "shape": "C1-Si2-C5-C6 175°; C7-C8-C9-C10 52°; C11-C12-N13-H33 156°", "delta_e_kcal_per_mol": 0.00}
{"conformer": "3", "shape": "C1-Si2-C5-C6 59°; C7-C8-C9-C10 107°; C11-C12-N13-H33 -27°", "delta_e_kcal_per_mol": 0.76}
{"conformer": "4", "shape": "C1-Si2-C5-C6 50°; C7-C8-C9-C10 -139°; C11-C12-N13-H33 27°", "delta_e_kcal_per_mol": 1.35}